## Calculated deprotonation enthalpies of CC(=O)NCC(=O)c1cccc(Br)c1 (isolated molecules, 298.15 K, machine-learned potential, ±0.6 kcal/mol)

ion formed: atom | deprotonation enthalpy (kcal/mol)
CC(=O)N[CH-]C(=O)c1cccc(Br)c1: C | 342.1
CC(=O)[N-]CC(=O)c1cccc(Br)c1: N | 346.9
[CH2-]C(=O)NCC(=O)c1cccc(Br)c1: C | 364.9